# Computed tautomeric equilibria (isolated molecules, 298.15 K, ±1.5 kJ/mol)

tautomer A: tautomer B; ΔH (A to B) (kJ/mol); ΔG (A to B) (kJ/mol)
- CC=C(O)N=[N+]=[N-]: CCC(=O)N=[N+]=[N-]; -87; -86
- CC=NC(S)=NC(C)C: C=CNC(=S)NC(C)C; -36; -34
- C=CNC(S)=NC(C)C: C=CNC(=S)NC(C)C; -46; -44
- CC=NC(=S)NC(C)C: C=CNC(=S)NC(C)C; 12; 13
- C=CN=C(S)NC(C)C: C=CNC(=S)NC(C)C; -40; -39
- CC1=CC2CCN=C2O1: Cc1cc2c(o1)NCC2; 11; 9
- CC(O)=C1C=NN=N1: CC(=O)c1cn[nH]n1; -93; -95
- CC(=O)C1C=NN=N1: CC(=O)c1cn[nH]n1; -127; -126
- C=C(O)c1cnn[nH]1: CC(=O)c1cn[nH]n1; -63; -65
- C=C(O)c1c[nH]nn1: CC(=O)c1cn[nH]n1; -57; -60
- CC(N)=C(O)O: CC(N)C(=O)O; -88; -88
- C=C(N)C(O)O: CC(N)C(=O)O; -94; -96
- CC(=N)C(O)O: CC(N)C(=O)O; -77; -76
- CC1=NC(C=O)C=C1: Cc1ccc(C=O)[nH]1; -90; -88
- C=C1C=CC(C=O)N1: Cc1ccc(C=O)[nH]1; -121; -123
- C=c1ccc(=CO)[nH]1: Cc1ccc(C=O)[nH]1; -117; -114
- Oc1ccccc1: O=C1C=CC=CC1; 76; 72
- OC=C1CNCOC1: O=CC1CNCOC1; -41; -39